Deprotonation enthalpy by substituent (computed, isolated molecules, 298.15 K, from a machine-learned potential, ±0.5 kcal/mol)

| substituent | molecule | product | deprotonation enthalpy (kcal/mol) |
| --- | --- | --- | --- |
| methylthio | CSC(C(N)=O)c1ccccc1 | CS[C-](C(N)=O)c1ccccc1 | 347.3 |
| mercapto | NC(=O)C(S)c1ccccc1 | NC(=O)[C-](S)c1ccccc1 | 347.5 |
| trifluoromethoxy | NC(=O)C(OC(F)(F)F)c1ccccc1 | NC(=O)[C-](OC(F)(F)F)c1ccccc1 | 347.6 |
| 2-furyl | NC(=O)C(c1ccccc1)c1ccco1 | NC(=O)[C-](c1ccccc1)c1ccco1 | 349.1 |
| 4-methoxyphenyl | COc1ccc(C(C(N)=O)c2ccccc2)cc1 | COc1ccc([C-](C(N)=O)c2ccccc2)cc1 | 352.7 |
| H | NC(=O)Cc1ccccc1 | NC(=O)[CH-]c1ccccc1 | 357.2 |
| tert-butyl | CC(C)(C)C(C(N)=O)c1ccccc1 | CC(C)(C)[C-](C(N)=O)c1ccccc1 | 365.8 |